A relaxed molecule: computed positions (Å); atoms in the order of the SMILES, hydrogens last

## COP(=O)(OC)c1cccc(CC(C)=O)c1

atom	x (Å)	y (Å)	z (Å)
C1	-3.077	3.475	0.321
O2	-2.554	2.137	0.341
P3	-0.991	1.952	0.308
O4	-0.256	2.649	-0.747
O5	-0.609	2.412	1.781
C6	0.780	2.587	2.087
C7	-0.806	0.180	0.269
C8	-1.302	-0.627	1.294
C9	-1.123	-2.002	1.233
C10	-0.453	-2.572	0.157
C11	0.045	-1.777	-0.876
C12	0.796	-2.412	-2.019
C13	2.144	-2.912	-1.522
C14	3.234	-1.882	-1.395
O15	2.306	-4.072	-1.218
C16	-0.132	-0.397	-0.807
H17	-4.145	3.385	0.163
H18	-2.881	3.963	1.273
H19	-2.624	4.041	-0.489
H20	0.825	3.057	3.063
H21	1.280	1.619	2.124
H22	1.252	3.219	1.339
H23	-1.823	-0.178	2.130
H24	-1.504	-2.632	2.024
H25	-0.306	-3.644	0.116
H26	0.248	-3.269	-2.408
H27	0.938	-1.683	-2.817
H28	4.087	-2.303	-0.872
H29	2.862	-1.003	-0.870
H30	3.538	-1.558	-2.391
H31	0.249	0.247	-1.590

Angles: C1–O2–P3 118°, O2–P3–O4 117°, O2–P3–O5 101°, O2–P3–C7 103°, O4–P3–O5 114°, O4–P3–C7 114°, O5–P3–C7 106°, P3–O5–C6 118°, P3–C7–C8 121°, P3–C7–C16 119°, C8–C7–C16 120°, C7–C8–C9 120°, C8–C9–C10 120°, C9–C10–C11 121°, C10–C11–C12 120°, C10–C11–C16 119°, C12–C11–C16 121°, C11–C12–C13 109°, C12–C13–C14 116°, C12–C13–O15 121°, C14–C13–O15 123°, C7–C16–C11 121°